**Geometry (calculated, isolated molecules, Å, at the energy minimum)**

O=CO[C@@H](CN[C@H]1CC[C@@H]2NCN[C@H]2C1)c1nnno1, C11H18N6O3

Rotational constants (GHz): 0.630, 0.142, 0.127

38
C11H18N6O3
C 0.1470 -1.5757 0.5253
H 2.9578 5.0224 -1.9221
C -1.8324 -1.4276 2.0476
H 2.7567 1.5100 -1.9676
C 1.3855 1.4144 -3.5800
C -1.3689 -3.2884 3.4181
H 1.1676 -1.9339 0.3973
N -2.2391 -2.0828 3.2908
H -0.4685 -2.0295 -0.2604
N -0.4906 -3.3451 2.2462
C 0.7738 1.7230 -1.1747
H -1.2574 0.4730 2.8352
O 3.5179 3.4132 -0.8093
C -1.8573 0.0856 2.0081
N 0.6373 0.2974 -0.9434
N 0.3793 0.5233 -5.2035
H -2.4107 -1.7994 1.1865
C 1.8106 1.9637 -2.2602
O 1.9967 3.3719 -2.4819
H 1.1575 2.1884 -0.2664
H -0.1539 2.2334 -1.4545
C -1.2786 0.5270 0.6593
H 0.2034 -1.4487 2.6532
H -1.9482 0.2007 -0.1446
H 0.0388 -0.1001 -1.6583
H 0.8164 0.3655 1.1087
H -0.7473 -3.1764 4.3054
H -0.9730 -3.8333 1.4978
C 2.8931 3.9619 -1.6695
H -1.2373 1.6163 0.6103
H -1.9481 -4.2052 3.5138
O 2.2059 1.4931 -4.6139
C 0.1172 -0.0525 0.3760
N 0.2608 0.8379 -3.8657
N 1.4763 0.8836 -5.6731
H -3.2118 -2.3498 3.2567
C -0.4080 -1.9331 1.8818
H -2.8683 0.4757 2.1314

O=CO[C@@H](c1cc2c(o1)CCO2)N1OCC[C@@]1(F)B(O)O, C11H13BFNO7

Rotational constants (GHz): 0.508, 0.214, 0.195

34
C11H13BFNO7
C 2.0407 -1.1821 1.6873
H 3.0049 -2.4286 4.3213
H -0.2816 -2.4790 -3.8678
H 2.5960 -0.4053 -0.3727
H -4.4007 2.4297 -0.8344
C -0.7431 -1.8426 -3.1104
H 1.6873 3.0104 -1.6375
C 1.8802 -0.7820 0.3332
O 0.1309 -1.5920 -2.1421
C -1.1720 1.5577 -0.8625
H -1.3514 -1.0130 -0.8065
H 0.2481 -1.8016 4.2447
O -1.8837 -1.4577 -3.1648
H -0.7168 3.6167 -0.4252
O -3.3308 0.6179 -2.0069
H -2.7539 -0.0435 -2.4199
O 0.9626 1.1181 -1.7426
O 3.0664 -1.3506 2.5659
O -0.1069 -1.4808 1.1911
H -0.7021 3.2085 -2.1592
H 2.3494 -0.7758 4.4113
C 2.3940 -1.6875 3.8166
N -0.3900 0.6097 -1.5995
C 0.5474 -0.9789 0.0953
B -2.7404 1.5179 -1.2011
C -0.3332 -0.7319 -1.0758
F -1.0444 1.3429 0.5403
C 0.8421 -1.5680 2.1539
H 1.3120 2.2702 -0.0523
O -3.4698 2.4999 -0.6108
C -0.4525 2.8610 -1.1577
C 0.9491 -2.1790 3.5031
C 0.9868 2.3872 -1.0882
H 0.8754 -3.2680 3.4739

O=CO[C@@H](c1cc2c(o1)CCO2)N1OCC[C@]1(F)B(O)O, C11H13BFNO7

Rotational constants (GHz): 0.471, 0.261, 0.205

34
C11H13BFNO7
N -0.3405 0.9746 -1.6107
C 0.4467 -0.2460 -1.6733
C 1.6610 -0.0536 0.6407
O -0.7669 1.2491 -2.9787
O 0.3585 -1.8478 0.1413
C 0.8469 -1.9916 1.3968
H -2.7877 0.9940 -3.2934
H -2.1580 2.6468 -3.5211
O 1.5655 -0.0587 -2.5372
O -0.7208 2.2247 1.2279
H 0.7887 -1.8226 4.2398
C 2.2961 1.0700 -2.4007
C -1.5103 0.9301 -0.8013
H -2.0146 -0.6594 1.1302
O -1.6571 0.0893 1.6158
H 1.8728 1.7897 -1.6939
H -1.9754 2.9874 -1.1225
H -0.1140 -1.0582 -2.1337
C 0.8521 -3.0521 2.4361
C 0.8581 -0.6485 -0.2980
C -2.1044 1.7507 -2.9078
F -2.2177 -0.3041 -1.0035
C 1.5409 -2.2164 3.5581
H 1.4407 -3.9222 2.1409
H 2.2889 -2.7728 4.1127
O 3.2974 1.2397 -3.0286
B -1.2482 1.0648 0.7712
C -2.3585 2.0176 -1.4321
H -3.4030 1.9237 -1.1491
H 2.1709 0.8878 0.5408
O 2.2148 -1.0669 2.9571
C 1.6352 -0.9584 1.7336
H -0.6274 2.2285 2.1832
H -0.1307 -3.3892 2.7593

O=CO[C@@H](c1cccnc1)c1nc[nH]c1F, C10H8FN3O2

Rotational constants (GHz): 0.833, 0.381, 0.336

24
C10H8FN3O2
C -0.6532 -2.4515 0.2552
C 2.1619 2.5100 -1.8170
O -1.6859 0.8687 0.6707
F -1.3968 -3.0298 -0.6655
H 1.2875 -2.6412 2.7981
H 1.0403 1.4480 1.1945
C 0.6755 -2.3214 1.9736
C -2.9081 0.3864 0.9172
H -0.3200 0.6644 -2.7854
O -3.3738 -0.6185 0.4551
C 1.1169 1.5880 0.1265
H -0.0035 -4.2096 1.2354
H -3.4283 1.0570 1.6064
H 2.8163 2.9056 0.1894
H -1.4961 -0.2778 -1.0419
N 0.0093 -3.2079 1.1744
C -0.3729 -1.1463 0.5091
C 0.3659 1.1446 -2.0964
C 0.2226 0.9468 -0.7278
C -0.8701 0.0555 -0.2146
N 1.3147 1.9044 -2.6497
H 2.9250 3.1230 -2.2790
N 0.4716 -1.0854 1.6038
C 2.1010 2.3869 -0.4321

O=COC1CCCC1, C6H10O2

Rotational constants (GHz): 4.364, 1.433, 1.313

18
C6H10O2
H 0.6486 0.2310 2.1600
H 1.1361 -0.7112 -1.4756
H 0.0755 1.4504 -1.5100
O -0.5691 -2.8446 -1.2241
C -0.1700 0.3055 1.4431
C 0.7044 1.2926 -0.6360
H 1.5836 1.9220 -0.7553
C 1.0851 -0.1920 -0.5215
H 0.3965 2.4048 1.2409
C -0.0851 1.6246 0.6551
O -1.2357 -0.8878 -0.3092
C -1.3787 -1.9708 -1.0747
H -1.1048 0.1832 1.9858
H 0.2811 -1.7543 0.7976
H 2.0522 -0.3065 -0.0293
C 0.0265 -0.7759 0.3990
H -1.0830 1.9789 0.4059
H -2.3631 -1.9501 -1.5518

O=CO[C@@H]1N[C@@H](F)N[C@H]1C(F)F, C5H7F3N2O2

Rotational constants (GHz): 1.172, 0.822, 0.557

19
C5H7F3N2O2
C 0.5815 0.2503 -0.4364
H 0.2483 -1.4454 0.9208
C -1.1879 1.4353 0.4940
H -1.9715 -0.2330 1.4623
F -0.6976 2.3942 1.4032
H 1.5415 1.0240 1.3824
H -1.2965 -3.0474 -1.8063
N -0.3521 1.3452 -0.6541
H -2.1932 1.7816 0.2680
N -1.1190 0.1476 1.0907
C -0.5688 -2.5346 -1.1718
C -0.3046 -0.7281 0.3213
C 1.7900 0.6558 0.3884
F 2.6377 -0.3937 0.5040
H 0.0794 2.2234 -0.9011
O -1.1476 -1.4720 -0.5956
F 2.4506 1.6423 -0.2770
O 0.5713 -2.8736 -1.0197
H 0.9385 -0.1720 -1.3732